Tautomeric equilibria (calculated, isolated molecules, 298.15 K, ±0.03 eV)

{"tautomer_a": "CNC(=O)c1cccc(C)c1", "tautomer_b": "CN=C(O)c1cccc(C)c1", "delta_h_a_to_b_ev": 0.593, "delta_g_a_to_b_ev": 0.617}
{"tautomer_a": "NC(=O)c1cc2ccc(F)cc2o1", "tautomer_b": "N=C(O)c1cc2ccc(F)cc2o1", "delta_h_a_to_b_ev": 0.508, "delta_g_a_to_b_ev": 0.535}
{"tautomer_a": "CC1CCN(CO)C(=O)C1", "tautomer_b": "CC1C=C(O)N(CO)CC1", "delta_h_a_to_b_ev": 1.043, "delta_g_a_to_b_ev": 1.039}
{"tautomer_a": "N=C(COc1ccccc1)c1ccc(N)cc1", "tautomer_b": "N=C1C=CC(=C(N)COc2ccccc2)C=C1", "delta_h_a_to_b_ev": 0.760, "delta_g_a_to_b_ev": 0.754}
{"tautomer_a": "N=C(COc1ccccc1)c1ccc(N)cc1", "tautomer_b": "NC(=COc1ccccc1)c1ccc(N)cc1", "delta_h_a_to_b_ev": 0.049, "delta_g_a_to_b_ev": 0.023}
{"tautomer_a": "N=C(COc1ccccc1)c1ccc(N)cc1", "tautomer_b": "N=C1C=CC(C(=N)COc2ccccc2)C=C1", "delta_h_a_to_b_ev": 1.214, "delta_g_a_to_b_ev": 1.204}
{"tautomer_a": "N=C(COc1ccccc1)c1ccc(N)cc1", "tautomer_b": "N=C1C=CC(C(N)=COc2ccccc2)C=C1", "delta_h_a_to_b_ev": 1.233, "delta_g_a_to_b_ev": 1.200}
{"tautomer_a": "CN(C)C=CC(O)CC(=O)O", "tautomer_b": "CN(C)C=CC(O)C=C(O)O", "delta_h_a_to_b_ev": 0.981, "delta_g_a_to_b_ev": 0.986}
{"tautomer_a": "CC(=O)OC1=NOCC1", "tautomer_b": "CC(=O)OC1=CCON1", "delta_h_a_to_b_ev": 0.710, "delta_g_a_to_b_ev": 0.702}
{"tautomer_a": "CC(=O)OC1=NOCC1", "tautomer_b": "C=C(O)OC1=NOCC1", "delta_h_a_to_b_ev": 0.943, "delta_g_a_to_b_ev": 0.989}
{"tautomer_a": "CC(=O)OC1=NOCC1", "tautomer_b": "C=C(O)OC1=CCON1", "delta_h_a_to_b_ev": 1.869, "delta_g_a_to_b_ev": 1.892}
{"tautomer_a": "O=C(O)N1CCC(F)CC1=O", "tautomer_b": "O=C(O)N1CCC(F)C=C1O", "delta_h_a_to_b_ev": 0.820, "delta_g_a_to_b_ev": 0.816}
{"tautomer_a": "CC(=O)Oc1c(O)cccc1C(N)=O", "tautomer_b": "C=C(O)OC1C(=O)C=CC=C1C(N)=O", "delta_h_a_to_b_ev": 1.900, "delta_g_a_to_b_ev": 1.936}
{"tautomer_a": "CC(=O)Oc1c(O)cccc1C(N)=O", "tautomer_b": "CC(=O)Oc1c(O)cccc1C(=N)O", "delta_h_a_to_b_ev": 0.558, "delta_g_a_to_b_ev": 0.562}
{"tautomer_a": "CC(=O)Oc1c(O)cccc1C(N)=O", "tautomer_b": "C=C(O)Oc1c(O)cccc1C(=N)O", "delta_h_a_to_b_ev": 1.594, "delta_g_a_to_b_ev": 1.633}
{"tautomer_a": "CC(=O)Oc1c(O)cccc1C(N)=O", "tautomer_b": "C=C(O)OC1C(=O)C=CC=C1C(=N)O", "delta_h_a_to_b_ev": 2.521, "delta_g_a_to_b_ev": 2.543}